Geometry (computed, isolated molecules, Å, at the energy minimum)

NC[C@@H]1C=CCC[C@@H]1CO, C8H15NO

25
NC[C@@H]1C=CCC[C@@H]1CO
N 0.28 -2.46 1.14
C 0.97 -1.21 0.77
C 0.37 -0.61 -0.51
C 1.43 0.16 -1.26
C 1.43 1.49 -1.42
C 0.37 2.38 -0.85
C -0.46 1.66 0.21
C -0.87 0.28 -0.28
C -1.90 -0.33 0.67
O -2.31 -1.63 0.32
H 0.58 -3.20 0.53
H 0.54 -2.74 2.08
H 0.87 -0.51 1.59
H 2.04 -1.37 0.61
H 0.07 -1.45 -1.14
H 2.23 -0.42 -1.69
H 2.22 1.94 -2.00
H 0.84 3.28 -0.43
H -0.28 2.74 -1.66
H 0.13 1.57 1.12
H -1.34 2.25 0.46
H -1.36 0.39 -1.25
H -2.79 0.30 0.67
H -1.50 -0.31 1.70
H -1.58 -2.20 0.61

Rotational constants (GHz): 2.000, 1.053, 0.795

NC[C@@H]1C=CCC[C@@H]1c1cccs1, C11H15NS

28
NC[C@@H]1C=CCC[C@@H]1c1cccs1
N 0.15 1.63 1.53
C -0.96 0.67 1.49
C -0.50 -0.72 1.02
C 0.48 -1.30 2.01
C 1.75 -1.58 1.73
C 2.37 -1.35 0.38
C 1.54 -0.42 -0.49
C 0.06 -0.80 -0.42
C -0.78 -0.02 -1.39
C -0.65 1.29 -1.78
C -1.67 1.70 -2.69
C -2.55 0.69 -2.98
S -2.14 -0.75 -2.15
H -0.19 2.52 1.86
H 0.84 1.31 2.20
H -1.70 1.05 0.79
H -1.46 0.54 2.46
H -1.41 -1.34 1.05
H 0.10 -1.49 3.01
H 2.37 -2.02 2.50
H 3.38 -0.95 0.50
H 2.49 -2.32 -0.12
H 1.87 -0.46 -1.52
H 1.65 0.61 -0.14
H -0.01 -1.86 -0.70
H 0.12 1.94 -1.40
H -1.74 2.69 -3.11
H -3.40 0.72 -3.64

Rotational constants (GHz): 1.331, 0.481, 0.448